## Computed reaction enthalpies from bond strengths (gas phase, 298.15 K, bond dissociation enthalpies in kcal/mol, ±0.6 kcal/mol)

CN(C)c1ccnc(N(C)C)n1 + Cl -> CN(C)c1cc(Cl)nc(N(C)C)n1 + [H][H]
Broken: C-H in CN(C)c1ccnc(N(C)C)n1 106.2, Cl-H in Cl 103.0
Formed: C-Cl in CN(C)c1cc(Cl)nc(N(C)C)n1 93.3, H-H in [H][H] 104.1
ΔH = 209.2 - 197.4 = 11.8 kcal/mol